**Heats of reaction, computed (isolated molecules, 298.15 K, ±1.7 kJ/mol)**

reaction,heat of reaction (kJ/mol),Gibbs energy of reaction (kJ/mol)
FC(F)Cl + ClCl -> FC(F)(Cl)Cl + Cl,-102.9,-98.1
FC(S)Cl + O -> OC(F)S + Cl,-21.5,-18.5
FC([SiH3])Cl + O -> OC(F)[SiH3] + Cl,-1.8,0.6